Isomers (computed, gas phase, 298.15 K)

C10H20N6O6 (±0.3 kcal/mol)

isomer,relative enthalpy (kcal/mol)
CN([C@@H](O)NO)[C@H]1CCN[C@]1(C(=O)N[C@H]1CCON1)[N+](=O)[O-],0.0
CN([C@H](O)NO)[C@H]1CCN[C@]1(C(=O)N[C@@H]1CCON1)[N+](=O)[O-],0.0
CN([C@@H](O)NO)[C@H]1CCN[C@]1(C(=O)N[C@@H]1CCON1)[N+](=O)[O-],1.9
CN([C@H](O)NO)[C@H]1CCN[C@@]1(C(=O)N[C@H]1CCON1)[N+](=O)[O-],9.0

C9H8N2O (±0.5 kcal/mol)

isomer,relative enthalpy (kcal/mol)
Nc1ccc2c(C=O)c[nH]c2c1,0.0
C#Cc1cccnc1NC(C)=O,30.6
O/N=C/c1c[nH]c2ccccc12,34.2
[N-]=[N+]=CC(=O)Cc1ccccc1,36.9
C#CCc1ccnc([C@H]2CO2)n1,74.7

C5H11NO2 (±0.4 kcal/mol)

isomer,relative enthalpy (kcal/mol)
NCCCCC(=O)O,0.0
CC(=O)CNCCO,23.0
COCO/C=C/CN,48.7

C5H9NS (±0.17 kcal/mol)

isomer,relative enthalpy (kcal/mol)
C1C[C@H]2NSC[C@@H]12,0.0
C1C[C@H]2NSC[C@H]12,19.1

C11H22N4O5S2 (±0.3 kcal/mol)

isomer,relative enthalpy (kcal/mol)
CC(=O)NCS(=O)(=O)[C@]1(N)[C@H]2CCCN[C@@H]2C[C@H]1S(N)(=O)=O,0.0
CC(=O)NCS(=O)(=O)[C@]1(N)[C@H]2CCCN[C@H]2C[C@H]1S(N)(=O)=O,4.6
CC(=O)NCS(=O)(=O)[C@]1(N)[C@@H]2CCCN[C@H]2C[C@H]1S(N)(=O)=O,6.5
CC(=O)NCS(=O)(=O)[C@]1(N)[C@H]2CCCN[C@H]2C[C@@H]1S(N)(=O)=O,6.9

C12H20N2OS (±0.7 kcal/mol)

isomer,relative enthalpy (kcal/mol)
NC(=O)[C@H]1N[C@H]2SC[C@H]2[C@H]1CC1CCCC1,0.0
C(=N/[C@H]1CCSC1)/N1CC[C@@H]2COCC[C@@H]21,22.0